Computed positions (Å) and forces (eV/Å, ±0.009), a distorted molecule. Atoms in the order of the SMILES, hydrogens last

CO[C@@H]1CCC[C@H]1OS(=O)(=O)O

Energy above the relaxed shape: 10.613 eV

atom	x (Å)	y (Å)	z (Å)	Fx (eV/Å)	Fy (eV/Å)	Fz (eV/Å)
C1	-2.434	-0.100	-1.371	3.891	-0.457	2.048
O2	-0.978	-0.644	-0.739	-6.000	-0.139	-1.377
C3	-0.372	0.535	-0.298	2.811	-6.413	1.990
C4	0.328	1.124	-1.394	-0.524	7.921	4.959
C5	1.587	1.737	-0.487	3.879	2.333	-5.938
C6	1.887	1.014	0.701	-13.834	2.114	-1.518
C7	0.937	-0.340	0.678	0.554	13.739	-8.716
O8	0.518	-0.455	1.797	-2.881	-7.535	8.900
S9	0.167	-2.199	1.778	-6.967	2.448	-3.087
O10	0.053	-2.532	3.059	0.439	-1.529	8.207
O11	0.774	-3.041	0.887	4.087	-1.059	-2.981
O12	-1.347	-2.194	1.247	0.824	2.340	-1.871
H13	-2.798	-0.775	-1.992	-2.048	-4.292	-1.617
H14	-2.012	0.437	-2.112	1.286	3.093	-1.792
H15	-3.150	0.394	-0.785	-0.238	0.407	1.474
H16	-0.954	0.945	0.502	-0.057	1.324	-0.062
H17	-0.330	2.062	-1.576	1.461	-1.265	-1.060
H18	0.663	0.616	-2.190	0.650	-2.114	-2.553
H19	2.610	1.305	-1.096	-2.479	2.217	0.383
H20	1.562	3.010	-0.436	0.314	-3.853	-0.139
H21	2.615	0.652	1.025	12.586	-4.518	3.662
H22	1.426	1.483	1.518	-0.597	0.877	1.480
H23	1.381	-0.899	0.022	2.084	-4.697	-2.877
H24	-1.386	-1.634	0.247	0.758	-0.938	2.485

Bond to hydrogen, length, relaxed length, force on H away from its neighbour:
C1–H13 0.987 1.085 4.709
C1–H14 1.008 1.090 3.504
C1–H15 1.049 1.092 1.178
C3–H16 1.071 1.097 0.492
C4–H17 1.160 1.087 -1.685
C4–H18 1.002 1.091 3.317
C5–H19 1.267 1.088 -2.943
C5–H20 1.274 1.087 -3.861
C6–H21 0.875 1.087 13.693
C6–H22 1.049 1.091 1.807
C7–H23 0.970 1.091 5.609
O12–H24 1.147 0.988 -2.651